# Effects of one substituent (computed, isolated molecules, 298.15 K, ±2 kJ/mol)

## Bond dissociation enthalpy

substituent	molecule	product	bond dissociation enthalpy (kJ/mol)
mercapto	N#CCC(N)CS	N#CC[C](N)CS + [H]	377
methylthio	CSCC(N)CC#N	CSC[C](N)CC#N + [H]	378
aminomethyl	N#CCC(N)CCN	N#CC[C](N)CCN + [H]	378
fluoro	N#CCC(N)CF	N#CC[C](N)CF + [H]	380
methylsulfonyl	CS(=O)(=O)CC(N)CC#N	CS(=O)(=O)C[C](N)CC#N + [H]	380
tert-butyl	CC(C)(C)CC(N)CC#N	CC(C)(C)C[C](N)CC#N + [H]	381
cyclopropyl	N#CCC(N)CC1CC1	N#CC[C](N)CC1CC1 + [H]	384
formyl	N#CCC(N)CC=O	N#CC[C](N)CC=O + [H]	385

## Hydrolysis of the C(=O)-O bond with O

substituent	molecule	product	reaction enthalpy (kJ/mol)
acetyl	C=CC(OC(=O)CCC)C(C)=O	C=CC(O)C(C)=O + CCCC(=O)O	4
methoxymethyl	C=CC(COC)OC(=O)CCC	C=CC(O)COC + CCCC(=O)O	6
trifluoromethyl	C=CC(OC(=O)CCC)C(F)(F)F	C=CC(O)C(F)(F)F + CCCC(=O)O	6
hydroxymethyl	C=CC(CO)OC(=O)CCC	C=CC(O)CO + CCCC(=O)O	9
ethyl	C=CC(CC)OC(=O)CCC	C=CC(O)CC + CCCC(=O)O	14
cyclobutyl	C=CC(OC(=O)CCC)C1CCC1	C=CC(O)C1CCC1 + CCCC(=O)O	15
H	C=CCOC(=O)CCC	C=CCO + CCCC(=O)O	15

## Proton affinity

substituent	molecule	product	proton affinity (kJ/mol)
methylsulfonyl	CC(=O)OCC(O)CS(C)(=O)=O	CC(=O)OCC([OH2+])CS(C)(=O)=O	875
formyl	CC(=O)OCC(O)CC=O	CC(=O)OCC([OH2+])CC=O	881
carboxy	CC(=O)OCC(O)CC(=O)O	CC(=O)OCC([OH2+])CC(=O)O	888
acetyl	CC(=O)CC(O)COC(C)=O	CC(=O)CC([OH2+])COC(C)=O	895
methoxycarbonyl	COC(=O)CC(O)COC(C)=O	COC(=O)CC([OH2+])COC(C)=O	900
acetoxy	CC(=O)OCC(O)COC(C)=O	CC(=O)OCC([OH2+])COC(C)=O	906
hydroxymethyl	CC(=O)OCC(O)CCO	CC(=O)OCC([OH2+])CCO	911